# Calculated deprotonation enthalpies (gas phase, 298.15 K, from a machine-learned potential, ±0.02 eV)

## CC(=O)C1CCCCS1

{"ion_formed": "CC(=O)[C-]1CCCCS1", "atom": "C", "deprotonation_enthalpy_ev": 15.502}
{"ion_formed": "[CH2-]C(=O)C1CCCCS1", "atom": "C", "deprotonation_enthalpy_ev": 15.717}

## O=P(O)(O)OC1CCCC(c2ccccc2)C1

{"ion_formed": "O=P([O-])(O)OC1CCCC(c2ccccc2)C1", "atom": "O", "deprotonation_enthalpy_ev": 14.084}

## O=C1CC([N+](=O)[O-])CO1

{"ion_formed": "O=C1C[C-]([N+](=O)[O-])CO1", "atom": "C", "deprotonation_enthalpy_ev": 14.726}
{"ion_formed": "O=C1[CH-]C([N+](=O)[O-])CO1", "atom": "C", "deprotonation_enthalpy_ev": 15.000}

## NC(=O)c1ncc(Br)cn1

{"ion_formed": "[NH-]C(=O)c1ncc(Br)cn1", "atom": "N", "deprotonation_enthalpy_ev": 15.518}

## COCCC(O)CO

{"ion_formed": "COCCC(O)C[O-]", "atom": "O", "deprotonation_enthalpy_ev": 15.803}
{"ion_formed": "COCCC([O-])CO", "atom": "O", "deprotonation_enthalpy_ev": 15.836}

## NC1CC(=O)N(Cc2ccccc2)C1

{"ion_formed": "NC1[CH-]C(=O)N(Cc2ccccc2)C1", "atom": "C", "deprotonation_enthalpy_ev": 15.932}
{"ion_formed": "[NH-]C1CC(=O)N(Cc2ccccc2)C1", "atom": "N", "deprotonation_enthalpy_ev": 16.588}

## Cc1nc(NO)c(Sc2ccccc2S)c2ncsc12

{"ion_formed": "Cc1nc(NO)c(Sc2ccccc2[S-])c2ncsc12", "atom": "S", "deprotonation_enthalpy_ev": 14.226}
{"ion_formed": "Cc1nc([N-]O)c(Sc2ccccc2S)c2ncsc12", "atom": "N", "deprotonation_enthalpy_ev": 14.573}

## NCC(O)c1nnc(NO)s1

{"ion_formed": "NCC(O)c1nnc([N-]O)s1", "atom": "N", "deprotonation_enthalpy_ev": 14.477}
{"ion_formed": "NCC(O)c1nnc(N[O-])s1", "atom": "O", "deprotonation_enthalpy_ev": 14.915}
{"ion_formed": "NCC([O-])c1nnc(NO)s1", "atom": "O", "deprotonation_enthalpy_ev": 15.259}

## CC(=O)CC1C=CC=CC=C1

{"ion_formed": "CC(=O)[CH-]C1C=CC=CC=C1", "atom": "C", "deprotonation_enthalpy_ev": 15.610}
{"ion_formed": "[CH2-]C(=O)CC1C=CC=CC=C1", "atom": "C", "deprotonation_enthalpy_ev": 15.705}

## CC(=O)ON1CCC(S(C)(=O)=O)C1

{"ion_formed": "[CH2-]C(=O)ON1CCC(S(C)(=O)=O)C1", "atom": "C", "deprotonation_enthalpy_ev": 15.557}
{"ion_formed": "CC(=O)ON1CC[C-](S(C)(=O)=O)C1", "atom": "C", "deprotonation_enthalpy_ev": 15.627}
{"ion_formed": "[CH2-]S(=O)(=O)C1CCN(OC(C)=O)C1", "atom": "C", "deprotonation_enthalpy_ev": 15.635}

## COCN=CCCO

{"ion_formed": "COCN=CCC[O-]", "atom": "O", "deprotonation_enthalpy_ev": 16.090}